Proton affinities, computed (gas phase, 298.15 K, machine-learned potential, ±0.5 kcal/mol)

CCOC1CCC(C(C)C)NC1CC(=O)c1nnco1:

{"ion_formed": "CCOC1CCC(C(C)C)[NH2+]C1CC(=O)c1nnco1", "atom": "N", "proton_affinity_kcal_per_mol": 237.2}
{"ion_formed": "CC[OH+]C1CCC(C(C)C)NC1CC(=O)c1nnco1", "atom": "O", "proton_affinity_kcal_per_mol": 215.2}
{"ion_formed": "CCOC1CCC(C(C)C)NC1CC(=O)c1n[nH+]co1", "atom": "N", "proton_affinity_kcal_per_mol": 207.8}

CC(=O)Oc1nc(N(C)C)cs1:

{"ion_formed": "CC(=O)Oc1[nH+]c(N(C)C)cs1", "atom": "N", "proton_affinity_kcal_per_mol": 223.5}
{"ion_formed": "CC(=O)Oc1nc([NH+](C)C)cs1", "atom": "N", "proton_affinity_kcal_per_mol": 223.3}

O=Cc1cccc2ccc([N+](=O)[O-])cc12:

{"ion_formed": "O=[N+]([O-])c1ccc2cccc(C=[OH+])c2c1", "atom": "O", "proton_affinity_kcal_per_mol": 198.1}

CC(=O)NC1CC(CO)CO1:

{"ion_formed": "CC(=[OH+])NC1CC(CO)CO1", "atom": "O", "proton_affinity_kcal_per_mol": 225.9}

C=CCCC(O)C#N:

{"ion_formed": "C=CCCC(O)C#[NH+]", "atom": "N", "proton_affinity_kcal_per_mol": 188.4}
{"ion_formed": "C=CCCC([OH2+])C#N", "atom": "O", "proton_affinity_kcal_per_mol": 183.0}

NC(=O)c1cccc(C=CCC(=O)O)c1:

{"ion_formed": "NC(=[OH+])c1cccc(C=CCC(=O)O)c1", "atom": "O", "proton_affinity_kcal_per_mol": 219.3}

CCS(=O)(=O)NCC(F)(F)F:

{"ion_formed": "CCS(=O)(=[OH+])NCC(F)(F)F", "atom": "O", "proton_affinity_kcal_per_mol": 191.0}